Relaxed molecules, computed positions (Å). Atoms in the order of the SMILES, hydrogens last

| atom | x (Å) | y (Å) | z (Å) |
| --- | --- | --- | --- |
| C1 | 1.865 | 0.049 | 2.914 |
| C2 | 1.521 | 1.173 | 2.050 |
| C3 | 1.197 | 2.063 | 1.296 |
| C4 | 0.745 | 3.108 | 0.445 |
| C5 | 0.360 | 3.008 | -0.850 |
| N6 | 0.436 | 1.954 | -1.722 |
| C7 | -0.454 | 1.925 | -2.861 |
| C8 | 1.094 | 0.714 | -1.395 |
| C9 | 0.217 | -0.354 | -0.777 |
| C10 | 0.604 | -1.689 | -0.862 |
| C11 | -0.146 | -2.688 | -0.254 |
| C12 | -1.302 | -2.350 | 0.439 |
| C13 | -2.090 | -3.406 | 1.150 |
| F14 | -1.737 | -3.499 | 2.443 |
| F15 | -1.913 | -4.618 | 0.615 |
| F16 | -3.404 | -3.150 | 1.131 |
| C17 | -1.706 | -1.021 | 0.521 |
| C18 | -0.947 | -0.030 | -0.083 |
| H19 | 2.896 | -0.266 | 2.763 |
| H20 | 1.216 | -0.802 | 2.701 |
| H21 | 1.743 | 0.314 | 3.963 |
| H22 | 0.654 | 4.091 | 0.886 |
| H23 | -0.054 | 3.897 | -1.309 |
| H24 | -0.726 | 2.941 | -3.134 |
| H25 | -1.370 | 1.363 | -2.661 |
| H26 | 0.053 | 1.462 | -3.709 |
| H27 | 1.915 | 0.934 | -0.714 |
| H28 | 1.529 | 0.317 | -2.316 |
| H29 | 1.500 | -1.952 | -1.408 |
| H30 | 0.161 | -3.722 | -0.324 |
| H31 | -2.608 | -0.765 | 1.060 |
| H32 | -1.250 | 1.005 | -0.001 |

Bonds of each atom but hydrogen, with their lengths:
C1: C2 1.459, H19 1.089, H20 1.091, H21 1.089
C2: C1 1.459, C3 1.211
C3: C2 1.211, C4 1.421
C4: C3 1.421, C5 1.355, H22 1.081
C5: C4 1.355, N6 1.370, H23 1.083
N6: C5 1.370, C7 1.446, C8 1.441
C7: N6 1.446, H24 1.087, H25 1.093, H26 1.091
C8: N6 1.441, C9 1.514, H27 1.089, H28 1.093
C9: C8 1.514, C10 1.393, C18 1.393
C10: C9 1.393, C11 1.389, H29 1.082
C11: C10 1.389, C12 1.390, H30 1.081
C12: C11 1.390, C13 1.497, C17 1.391
C13: C12 1.497, F14 1.344, F15 1.337, F16 1.339
F14: C13 1.344
F15: C13 1.337
F16: C13 1.339
C17: C12 1.391, C18 1.387, H31 1.082
C18: C9 1.393, C17 1.387, H32 1.082

Double bond: C4=C5
Triple bond: C2#C3
Aromatic bonds: C9:C10, C9:C18, C10:C11, C11:C12, C12:C17, C17:C18

SMILES: CC#C/C=C\N(C)Cc1ccc(C(F)(F)F)cc1

---

| atom | x (Å) | y (Å) | z (Å) |
| --- | --- | --- | --- |
| C1 | 0.190 | 0.141 | 2.102 |
| N2 | -0.619 | 0.373 | 0.924 |
| C3 | -0.258 | 1.540 | 0.130 |
| C4 | 1.000 | 1.320 | -0.669 |
| C5 | 0.995 | 0.427 | -1.743 |
| C6 | 2.150 | 0.192 | -2.474 |
| C7 | 3.321 | 0.859 | -2.128 |
| Cl8 | 4.765 | 0.569 | -3.038 |
| C9 | 3.351 | 1.752 | -1.069 |
| C10 | 2.184 | 1.975 | -0.344 |
| C11 | -1.547 | -0.488 | 0.438 |
| O12 | -2.105 | -0.287 | -0.641 |
| C13 | -1.901 | -1.705 | 1.272 |
| C14 | -2.980 | -2.532 | 0.592 |
| O15 | -4.180 | -1.809 | 0.436 |
| H16 | -0.164 | -0.721 | 2.653 |
| H17 | 0.142 | 1.012 | 2.757 |
| H18 | 1.233 | -0.024 | 1.823 |
| H19 | -0.123 | 2.380 | 0.813 |
| H20 | -1.096 | 1.753 | -0.528 |
| H21 | 0.076 | -0.080 | -2.004 |
| H22 | 2.150 | -0.493 | -3.309 |
| H23 | 4.269 | 2.261 | -0.817 |
| H24 | 2.199 | 2.672 | 0.486 |
| H25 | -1.010 | -2.317 | 1.427 |
| H26 | -2.255 | -1.383 | 2.254 |
| H27 | -2.612 | -2.889 | -0.373 |
| H28 | -3.212 | -3.398 | 1.209 |
| H29 | -3.964 | -1.103 | -0.185 |

Bonds of each atom but hydrogen, with their lengths:
C1: N2 1.448, H16 1.083, H17 1.091, H18 1.092
N2: C1 1.448, C3 1.457, C11 1.356
C3: N2 1.457, C4 1.506, H19 1.091, H20 1.087
C4: C3 1.506, C5 1.397, C10 1.392
C5: C4 1.397, C6 1.387, H21 1.082
C6: C5 1.387, C7 1.391, H22 1.080
C7: C6 1.391, Cl8 1.731, C9 1.386
Cl8: C7 1.731
C9: C7 1.386, C10 1.392, H23 1.079
C10: C4 1.392, C9 1.392, H24 1.084
C11: N2 1.356, O12 1.231, C13 1.517
O12: C11 1.231
C13: C11 1.517, C14 1.520, H25 1.092, H26 1.092
C14: C13 1.520, O15 1.410, H27 1.093, H28 1.088
O15: C14 1.410, H29 0.965

Double bond: C11=O12
Aromatic bonds: C4:C5, C4:C10, C5:C6, C6:C7, C7:C9, C9:C10

SMILES: CN(Cc1ccc(Cl)cc1)C(=O)CCO